Bonds broken and formed (calculated, gas phase, 298.15 K, bond dissociation enthalpies in kcal/mol, from a machine-learned potential, ±0.5 kcal/mol)

NC(=O)C1(N)CCCC1 + hydrogen sulfide, S → NS + NC1(C=O)CCCC1; broken N-C in NC(=O)C1(N)CCCC1 98.8, S-H in hydrogen sulfide, S 90.9; formed N-S in NS 66.6, C-H in NC1(C=O)CCCC1 87.1; ΔH 189.7 - 153.7 = 36.0 kcal/mol

NC(=O)C1(N)OC1Cl + hydrogen, [H][H] → NC1OC1Cl + formamide, NC=O; broken C-C in NC(=O)C1(N)OC1Cl 92.5, H-H in hydrogen, [H][H] 104.1; formed C-H in NC1OC1Cl 103.4, C-H in formamide, NC=O 93.8; ΔH 196.6 - 197.2 = -0.6 kcal/mol